Conformers, calculated (gas phase, atoms numbered as in the SMILES, hydrogens last, machine-learned potential, ±0.4 kJ/mol)

CP(C)[C@H]1OCC[C@H]1NC(=O)N[C@H]1CO[C@H]2CCC[C@@H]2C1:

conformer: shape | ΔE (kJ/mol)
1: C1-P2-C4-O5 167°; C7-C8-N9-C10 -85°; C8-N9-C10-O11 8°; N9-C10-N12-C13 -166°; C10-N12-C13-C14 80°; N12 on C13 axial; C17 on C16 equatorial; C19 on C20 equatorial | 0.0
2: C1-P2-C4-O5 -35°; C7-C8-N9-C10 -132°; C8-N9-C10-O11 17°; N9-C10-N12-C13 169°; C10-N12-C13-C14 175°; N12 on C13 axial; C17 on C16 equatorial; C19 on C20 equatorial | 3.7
3: C1-P2-C4-O5 67°; C7-C8-N9-C10 -87°; C8-N9-C10-O11 8°; N9-C10-N12-C13 -171°; C10-N12-C13-C14 75° | 27.7
4: C1-P2-C4-O5 172°; C7-C8-N9-C10 -110°; C8-N9-C10-O11 10°; N9-C10-N12-C13 -171°; C10-N12-C13-C14 74° | 29.1

CP(C)[C@H]1OCC[C@H]1NC(=O)N[C@@H]1CO[C@H]2CCC[C@H]2C1:

1: C1-P2-C4-O5 78°; C7-C8-N9-C10 -73°; C8-N9-C10-O11 -9°; N9-C10-N12-C13 170°; C10-N12-C13-C14 -75°; N12 on C13 equatorial; C17 on C16 equatorial; C19 on C20 axial | 0.0
2: C1-P2-C4-O5 52°; C7-C8-N9-C10 -157°; C8-N9-C10-O11 10°; N9-C10-N12-C13 -171°; C10-N12-C13-C14 -83°; N12 on C13 equatorial; C17 on C16 equatorial; C19 on C20 axial | 2.5
3: C1-P2-C4-O5 174°; C7-C8-N9-C10 -73°; C8-N9-C10-O11 -6°; N9-C10-N12-C13 170°; C10-N12-C13-C14 -157°; N12 on C13 equatorial; C17 on C16 equatorial; C19 on C20 axial | 4.8
4: C1-P2-C4-O5 -48°; C7-C8-N9-C10 -77°; C8-N9-C10-O11 11°; N9-C10-N12-C13 -172°; C10-N12-C13-C14 -105°; N12 on C13 equatorial; C17 on C16 equatorial; C19 on C20 axial | 5.8
5: C1-P2-C4-O5 66°; C7-C8-N9-C10 -87°; C8-N9-C10-O11 9°; N9-C10-N12-C13 -168°; C10-N12-C13-C14 -167° | 11.7

CP(C)[C@H]1OCC[C@H]1NC(=O)N[C@@H]1CO[C@H]2CCC[C@@H]2C1:

1: C1-P2-C4-O5 68°; C7-C8-N9-C10 -152°; C8-N9-C10-O11 21°; N9-C10-N12-C13 170°; C10-N12-C13-C14 -74°; N12 on C13 equatorial; C17 on C16 equatorial; C19 on C20 equatorial | 0.0
2: C1-P2-C4-O5 65°; C7-C8-N9-C10 -84°; C8-N9-C10-O11 9°; N9-C10-N12-C13 -166°; C10-N12-C13-C14 -157°; N12 on C13 equatorial; C17 on C16 equatorial; C19 on C20 equatorial | 2.4
3: C1-P2-C4-O5 168°; C7-C8-N9-C10 -88°; C8-N9-C10-O11 8°; N9-C10-N12-C13 -169°; C10-N12-C13-C14 -158°; N12 on C13 equatorial; C17 on C16 equatorial; C19 on C20 equatorial | 2.6
4: C1-P2-C4-O5 80°; C7-C8-N9-C10 -74°; C8-N9-C10-O11 -10°; N9-C10-N12-C13 168°; C10-N12-C13-C14 -76°; N12 on C13 equatorial; C17 on C16 equatorial; C19 on C20 equatorial | 2.8
5: C1-P2-C4-O5 53°; C7-C8-N9-C10 -159°; C8-N9-C10-O11 9°; N9-C10-N12-C13 -172°; C10-N12-C13-C14 -84°; N12 on C13 equatorial; C17 on C16 equatorial; C19 on C20 equatorial | 5.0

CP(C)[C@H]1OCC[C@@H]1NC(=O)N[C@H]1CO[C@H]2CCC[C@H]2C1:

1: C1-P2-C4-O5 62°; C7-C8-N9-C10 -179°; C8-N9-C10-O11 -20°; N9-C10-N12-C13 -26°; C10-N12-C13-C14 -178°; N12 on C13 axial; C17 on C16 equatorial; C19 on C20 axial | 0.0
2: C1-P2-C4-O5 -48°; C7-C8-N9-C10 93°; C8-N9-C10-O11 7°; N9-C10-N12-C13 -165°; C10-N12-C13-C14 103°; N12 on C13 axial; C17 on C16 equatorial; C19 on C20 axial | 2.8
3: C1-P2-C4-O5 -45°; C7-C8-N9-C10 139°; C8-N9-C10-O11 -156°; N9-C10-N12-C13 172°; C10-N12-C13-C14 159°; N12 on C13 equatorial; C17 on C16 axial; C19 on C20 equatorial | 6.3
4: C1-P2-C4-O5 -54°; C7-C8-N9-C10 149°; C8-N9-C10-O11 -14°; N9-C10-N12-C13 168°; C10-N12-C13-C14 158° | 10.2
5: C1-P2-C4-O5 56°; C7-C8-N9-C10 136°; C8-N9-C10-O11 -156°; N9-C10-N12-C13 171°; C10-N12-C13-C14 153° | 11.1

CP(C)[C@H]1OSC[C@H]1C#CSCO:

1: C1-P2-C4-O5 64°; C10-S11-C12-O13 -65°; S11-C12-O13-H26 -56° | 0.0
2: C1-P2-C4-O5 166°; C10-S11-C12-O13 -69°; S11-C12-O13-H26 -56° | 0.6
3: C1-P2-C4-O5 -36°; C10-S11-C12-O13 63°; S11-C12-O13-H26 53° | 1.1
4: C1-P2-C4-O5 47°; C10-S11-C12-O13 61°; S11-C12-O13-H26 54° | 1.2
5: C1-P2-C4-O5 72°; C10-S11-C12-O13 63°; S11-C12-O13-H26 53° | 3.9

CP(C)[C@H]1S[C@@H]1F:

1: C1-P2-C4-S5 59° | 0.0
2: C1-P2-C4-S5 75° | 2.5
3: C1-P2-C4-S5 -159° | 8.0